Proton affinities (calculated, isolated molecules, 298.15 K, ±1.9 kJ/mol):

Nc1cocc1N:

| ion formed | atom | proton affinity (kJ/mol) |
| --- | --- | --- |
| Nc1cocc1[NH3+] | N | 890.6 |

O=C1OC(F)CC1O:

| ion formed | atom | proton affinity (kJ/mol) |
| --- | --- | --- |
| OC1CC(F)OC1=[OH+] | O | 793.0 |
| O=C1OC(F)CC1[OH2+] | O | 730.8 |

NCOCC1CC1:

| ion formed | atom | proton affinity (kJ/mol) |
| --- | --- | --- |
| [NH3+]COCC1CC1 | N | 901.6 |

CS(=O)(=O)CC(N)CCc1ccccc1:

| ion formed | atom | proton affinity (kJ/mol) |
| --- | --- | --- |
| CS(=O)(=O)CC([NH3+])CCc1ccccc1 | N | 966.5 |

COc1ncco1:

| ion formed | atom | proton affinity (kJ/mol) |
| --- | --- | --- |
| COc1[nH+]cco1 | N | 908.1 |
| C[OH+]c1ncco1 | O | 705.4 |

C[Si](C)(C)c1ccc2nc(Cl)nnc2c1:

| ion formed | atom | proton affinity (kJ/mol) |
| --- | --- | --- |
| C[Si](C)(C)c1ccc2nc(Cl)[nH+]nc2c1 | N | 909.1 |
| C[Si](C)(C)c1ccc2nc(Cl)n[nH+]c2c1 | N | 893.4 |
| C[Si](C)(C)c1ccc2[nH+]c(Cl)nnc2c1 | N | 872.4 |

[N-]=[N+]=NC(=O)c1ccc(O)cc1:

| ion formed | atom | proton affinity (kJ/mol) |
| --- | --- | --- |
| [N-]=[N+]=NC(=[OH+])c1ccc(O)cc1 | O | 852.0 |
| [N-]=[N+]=NC(=O)c1ccc([OH2+])cc1 | O | 718.6 |